Calculated conformers (gas phase, atoms numbered as in the SMILES, hydrogens last, ±0.004 eV)

CC(C)(C)c1ccc(C2CC2)cn1:

| conformer | shape | ΔE (eV) |
| --- | --- | --- |
| 1 | C1-C2-C5-C6 0°; C7-C8-C9-C10 -35° | 0.000 |
| 2 | C1-C2-C5-C6 60°; C7-C8-C9-C10 -35° | 0.036 |
| 3 | C1-C2-C5-C6 0°; C7-C8-C9-C10 -42° | 0.041 |

C=C/C=C/C(=O)CC(C)=O:

| conformer | shape | ΔE (eV) |
| --- | --- | --- |
| 1 | C1-C2-C3-C4 -179°; C3-C4-C5-O6 -172°; C4-C5-C7-C8 -82°; C5-C7-C8-C9 -77° | 0.000 |
| 2 | C1-C2-C3-C4 -180°; C3-C4-C5-O6 5°; C4-C5-C7-C8 -75°; C5-C7-C8-C9 -84° | 0.040 |
| 3 | C1-C2-C3-C4 180°; C3-C4-C5-O6 -180°; C4-C5-C7-C8 -178°; C5-C7-C8-C9 -73° | 0.067 |

C=C/C=C\C(=O)CC(C)=O:

| conformer | shape | ΔE (eV) |
| --- | --- | --- |
| 1 | C1-C2-C3-C4 180°; C3-C4-C5-O6 -9°; C4-C5-C7-C8 77°; C5-C7-C8-C9 83° | 0.000 |
| 2 | C1-C2-C3-C4 -180°; C3-C4-C5-O6 -3°; C4-C5-C7-C8 -178°; C5-C7-C8-C9 -72° | 0.032 |
| 3 | C1-C2-C3-C4 180°; C3-C4-C5-O6 1°; C4-C5-C7-C8 137°; C5-C7-C8-C9 78° | 0.050 |
| 4 | C1-C2-C3-C4 178°; C3-C4-C5-O6 160°; C4-C5-C7-C8 105°; C5-C7-C8-C9 70° | 0.069 |

CC(C)(C)c1cccc(C(=O)O)c1:

| conformer | shape | ΔE (eV) |
| --- | --- | --- |
| 1 | C1-C2-C5-C6 -180°; C8-C9-C10-O11 180°; C9-C10-O12-H26 -180° | 0.000 |
| 2 | C1-C2-C5-C6 0°; C8-C9-C10-O11 -180°; C9-C10-O12-H26 -180° | 0.001 |
| 3 | C1-C2-C5-C6 180°; C8-C9-C10-O11 0°; C9-C10-O12-H26 180° | 0.006 |
| 4 | C1-C2-C5-C6 -1°; C8-C9-C10-O11 159°; C9-C10-O12-H26 -6° | 0.251 |
| 5 | C1-C2-C5-C6 -4°; C8-C9-C10-O11 -21°; C9-C10-O12-H26 -7° | 0.266 |

C#CCCC(=O)C#N:

| conformer | shape | ΔE (eV) |
| --- | --- | --- |
| 1 | C2-C3-C4-C5 -180°; C3-C4-C5-O6 0° | 0.000 |
| 2 | C2-C3-C4-C5 -60°; C3-C4-C5-O6 129° | 0.034 |
| 3 | C2-C3-C4-C5 62°; C3-C4-C5-O6 73° | 0.071 |

N#Cc1ccc(CC(=O)NCC(N)=O)cc1:

| conformer | shape | ΔE (eV) |
| --- | --- | --- |
| 1 | C5-C6-C7-C8 114°; C6-C7-C8-O9 74°; C7-C8-N10-C11 177°; C8-N10-C11-C12 -83°; N10-C11-C12-N13 67°; hydrogen bond N13-H···O9 2.07 Å | 0.000 |
| 2 | C5-C6-C7-C8 116°; C6-C7-C8-O9 74°; C7-C8-N10-C11 176°; C8-N10-C11-C12 -176°; N10-C11-C12-N13 180° | 0.002 |
| 3 | C5-C6-C7-C8 116°; C6-C7-C8-O9 77°; C7-C8-N10-C11 174°; C8-N10-C11-C12 -168°; N10-C11-C12-N13 178° | 0.003 |
| 4 | C5-C6-C7-C8 64°; C6-C7-C8-O9 -77°; C7-C8-N10-C11 -175°; C8-N10-C11-C12 -84°; N10-C11-C12-N13 69°; hydrogen bond N13-H···O9 2.06 Å | 0.005 |